## Computed electron affinities of radicals (gas phase, 298.15 K, ±0.6 kcal/mol)

radical: anion; electron affinity (kcal/mol)
- CCC1=Nc2ccc(C(C)(C)C)cc2[N]1: CCc1nc2ccc(C(C)(C)C)cc2[n-]1; 69.6
- CCC1=Nc2ccc(C(C)C)cc2[N]1: CCc1nc2ccc(C(C)C)cc2[n-]1; 68.7
- CCc1nc2ccc(C([NH])=O)cc2[nH]1: CCc1nc2ccc(C([NH-])=O)cc2[nH]1; 69.1
- CCC1=Nc2ccc(C(N)=O)cc2[N]1: CCc1nc2ccc(C(N)=O)cc2[n-]1; 78.6
- CCC1=Nc2ccc(C3CC3)cc2[N]1: CCc1nc2ccc(C3CC3)cc2[n-]1; 67.5